Geometry (computed, isolated molecules, Å, at the energy minimum):

CC(C)CC(=O)Br, C5H9BrO:

Rotational constants (GHz): 2.824, 0.955, 0.842

16
CC(C)CC(=O)Br C5H9BrO
H -0.028 -0.626 1.943
H -0.796 1.534 -0.234
C -0.557 -0.925 1.038
Br 2.842 1.223 0.973
H 1.160 -0.803 -0.236
C 0.138 -0.421 -0.220
H -0.616 -2.012 1.029
H -1.573 -0.533 1.097
H -0.621 -1.988 -1.498
C -0.583 -0.900 -1.473
O 0.459 2.304 1.850
H 0.742 1.449 -1.126
C 0.210 1.111 -0.237
C 0.914 1.673 0.963
H -1.610 -0.529 -1.492
H -0.082 -0.556 -2.378

Nc1ccc(CC(=O)Br)cc1, C8H8BrNO:

Rotational constants (GHz): 1.638, 0.404, 0.365

19
Nc1ccc(CC(=O)Br)cc1 C8H8BrNO
C -1.579 -0.264 1.183
H -3.042 -1.486 1.879
C -1.308 1.017 0.701
Br 0.924 0.748 -3.532
N -2.747 -0.524 1.897
C 0.560 -0.994 0.329
H 2.975 0.168 -0.352
H -3.509 0.100 1.692
O 2.676 -1.134 -2.530
H 1.283 -1.787 0.184
H -2.031 1.808 0.850
C -0.626 -1.268 0.991
H 0.067 2.278 -0.343
C 2.104 -0.144 -2.232
C -0.119 1.282 0.035
C 2.116 0.557 -0.897
H 2.241 1.624 -1.065
C 0.831 0.284 -0.157
H -0.817 -2.265 1.368